Calculated geometry (gas phase, Å, at the energy minimum):

30
C11H18S
C 1.0203 -0.5376 -0.5396
H -0.7866 2.1243 -0.7344
H 0.7999 -0.2976 3.2480
H 1.4666 0.0030 -2.5562
H -0.2623 -2.4875 -2.2305
H 1.8438 0.1217 -0.2547
H 1.7682 -1.9135 1.0833
H -2.0591 1.5293 1.3457
C -1.2339 -0.6055 -2.5313
H 2.0539 -1.5808 -2.0918
C -0.3288 1.4639 2.6583
C -0.0852 -0.6421 1.3106
H 0.2810 2.2585 3.0912
H 1.5284 0.6134 1.9455
H -0.9938 -1.0863 1.7210
H 0.3306 -2.4892 0.2062
C 0.5714 0.2610 2.3390
H -1.0146 0.3940 -2.9142
S -1.7828 -0.5064 -0.8139
C -0.3150 1.6576 0.1312
C -0.0249 -1.5164 -2.6690
H -1.2362 3.0640 1.5018
H 0.7075 2.0432 0.1925
C -0.2808 0.1392 -0.0244
H 0.1904 -1.6792 -3.7275
C 0.8612 -1.6079 0.5625
C 1.2009 -0.9036 -2.0032
H -2.0915 -0.9920 -3.0805
H -1.0574 1.1819 3.4199
C -1.0712 1.9904 1.4143

Structure: C1CC[C@@]23SCCC[C@@H]2C[C@H]3C1

30
C11H18S
H 1.2797 -0.4828 3.0448
C -1.2899 -1.7380 -1.3991
C 1.3999 1.3859 1.9412
S 1.2820 -1.2373 0.7360
C 1.7383 -0.1067 2.1299
H -0.5270 -0.3108 2.0462
C -1.3446 -0.4926 -0.5504
H -0.1328 -2.1309 -3.2119
H 1.8447 1.9253 2.7791
C 0.8469 -0.4793 -2.2392
H 1.7223 0.9835 -0.9175
C -0.1202 1.7028 1.8482
H -2.5580 -0.7566 1.3514
H -2.8267 0.7660 0.4899
H -2.2657 -2.0744 -1.7524
H 1.8991 1.7443 1.0426
H -0.8231 -2.5627 -0.8562
H -1.5535 0.3077 -1.2659
C -2.0930 -0.0047 0.7173
C 0.7230 0.6156 -1.1487
C -0.7096 0.4385 1.2804
H -1.0699 -0.6516 -3.2261
C 0.0353 -0.0926 0.0214
H 1.2395 -0.0343 -3.1549
H 2.8159 -0.2185 2.2351
H -0.2780 2.5761 1.2130
H 0.1205 1.4579 -1.5003
C -0.4298 -1.2783 -2.5992
H -0.5315 1.9290 2.8336
H 1.6063 -1.1806 -1.8883

Structure: C1CC[C@@]23SCCC[C@H]2C[C@@H]3C1

30
C11H18S
H 0.0611 -2.5216 -2.4438
C -0.4278 -1.6150 -2.0800
C 0.6587 2.0333 1.8737
H 2.3158 -1.7906 -0.2569
C 1.2760 0.6119 1.8985
C 1.3425 -1.3416 -0.0702
C -1.2479 -0.1184 0.3557
C 0.5672 -0.7785 -1.2993
H 0.4852 3.7970 0.6377
H 1.2961 -0.3331 -1.9778
H -0.4093 1.9771 2.0815
C -2.2524 -0.7065 -0.6280
H -2.4149 -2.4283 -1.9313
S -0.0653 2.0697 -0.8736
H 0.6812 -0.0349 2.5447
H 1.9135 2.8317 0.2943
H 2.1148 0.6288 -0.0506
H 0.7348 -2.0274 0.5186
C -1.6785 -1.9586 -1.2783
H -1.6857 0.7241 0.8867
H -0.7315 -1.0458 -2.9634
H -2.4909 0.0358 -1.3964
H 2.2831 0.6438 2.3176
C 0.0420 0.3360 -0.3478
H -3.1829 -0.9376 -0.1078
H -1.4392 -2.6867 -0.4976
H -1.0144 -0.8836 1.1022
C 1.3156 0.1021 0.4768
H 1.0987 2.6400 2.6669
C 0.8546 2.7769 0.5478

Structure: C1CC[C@@]23SCCC[C@H]2C[C@H]3C1

17
C4H10N2S
H -2.7606 -0.2114 -1.9627
S -0.6757 0.9477 -2.2991
H -0.1366 0.7390 2.3805
C 1.6192 -0.1099 1.8628
H 1.1161 -0.5502 -2.0363
H -0.4434 -1.3687 -1.7851
H 2.2880 -0.3132 -0.2446
N 0.2263 -0.3461 -0.1110
H 2.2436 -0.9412 2.2003
H -2.9304 1.5529 -1.9567
N 0.4378 -0.0319 2.6975
C 0.1368 -0.4764 -1.5510
H 2.2239 0.7881 2.0124
C 1.3901 -0.2698 0.3855
H -2.2821 0.7264 -0.5245
H -0.1292 -0.8559 2.5418
C -2.3236 0.7205 -1.6098

Structure: CSC/N=C/CN